## Computed geometry (isolated molecules, Å, at the energy minimum)

### C=Cc1ccc2ccoc2c1, C10H8O

19
C10H8O
C -0.3640 -1.1231 -3.4063
C 0.4875 -0.7057 -2.4644
C 0.1579 -0.3193 -1.0871
C -1.1638 -0.3547 -0.5904
C -1.4700 0.0090 0.7067
C -0.4323 0.4254 1.5497
C -0.3209 0.8692 2.9143
C 0.9918 1.1226 3.1119
O 1.7440 0.8822 1.9941
C 0.8664 0.4552 1.0423
C 1.1953 0.0944 -0.2532
H -0.0064 -1.3815 -4.3915
H -1.4258 -1.2175 -3.2291
H 1.5395 -0.6357 -2.7180
H -1.9618 -0.6757 -1.2440
H -2.4910 -0.0281 1.0594
H -1.1045 0.9813 3.6422
H 1.5409 1.4702 3.9675
H 2.2170 0.1318 -0.6043

Rotational constants (GHz): 3.434, 0.728, 0.601

### c1cnc(CCC[C@H]2CCCC[C@@H]3CCC[C@H]3C2)cn1, C18H28N2

48
C18H28N2
C 4.0526 2.3422 2.9777
C 3.4403 1.6928 4.0425
N 2.1513 1.3573 4.0252
C 1.4628 1.6825 2.9256
C 0.0162 1.2865 2.8791
C -0.1625 -0.2320 2.9634
C 0.5542 -0.9975 1.8530
C 0.2368 -0.5737 0.4128
C 1.1337 -1.3701 -0.5543
C 1.7883 -0.5531 -1.6755
C 0.9104 0.4445 -2.4249
C -0.2448 -0.1293 -3.2389
C -1.3180 -0.8798 -2.4549
C -2.5787 -1.1501 -3.2842
C -3.6501 -1.3935 -2.2298
C -3.3627 -0.2853 -1.2176
C -1.8191 -0.1562 -1.1762
C -1.2625 -0.7241 0.1325
C 2.0881 2.3423 1.8655
N 3.3779 2.6751 1.8773
H 5.1025 2.5995 3.0121
H 4.0024 1.4359 4.9308
H -0.4956 1.7525 3.7225
H -0.4371 1.6786 1.9673
H -1.2290 -0.4600 2.9661
H 0.2319 -0.5649 3.9244
H 0.3336 -2.0644 1.9590
H 1.6333 -0.8959 2.0013
H 0.4950 0.4863 0.3154
H 1.9454 -1.8229 0.0204
H 0.5704 -2.2080 -0.9646
H 2.2413 -1.2426 -2.3934
H 2.6147 0.0118 -1.2353
H 0.5198 1.1816 -1.7196
H 1.5548 1.0061 -3.1052
H 0.1521 -0.7871 -4.0182
H -0.7313 0.7018 -3.7597
H -0.9273 -1.8542 -2.1563
H -2.8343 -0.2596 -3.8668
H -2.4492 -1.9772 -3.9825
H -4.6658 -1.3616 -2.6220
H -3.5010 -2.3739 -1.7706
H -3.8046 0.6464 -1.5752
H -3.7830 -0.4858 -0.2317
H -1.5491 0.9024 -1.2274
H -1.8115 -0.2400 0.9441
H -1.5172 -1.7905 0.1881
H 1.5246 2.6070 0.9789

Rotational constants (GHz): 0.683, 0.175, 0.156

### N[C@H]1C=CCC[C@H]1c1ccncc1, C11H14N2

27
C11H14N2
N -2.1334 0.3774 0.1861
C -1.1053 -0.2861 0.9807
C -1.5984 -1.6590 1.3410
C -1.0598 -2.7861 0.8711
C 0.0926 -2.8167 -0.0900
C 0.3196 -1.4547 -0.7329
C 0.3043 -0.3736 0.3405
C 0.7582 0.9830 -0.1234
C 1.2220 1.9198 0.7998
C 1.5966 3.1843 0.3677
N 1.5422 3.5808 -0.9077
C 1.0983 2.6831 -1.7883
C 0.6994 1.3929 -1.4525
H -2.3078 -0.1349 -0.6689
H -1.8452 1.3136 -0.0695
H -1.0090 0.2967 1.9008
H -2.4569 -1.7004 1.9991
H -1.4696 -3.7375 1.1875
H 0.9987 -3.1327 0.4366
H -0.0908 -3.5731 -0.8550
H 1.2632 -1.4400 -1.2799
H -0.4742 -1.2642 -1.4610
H 0.9830 -0.6895 1.1408
H 1.2973 1.6656 1.8493
H 1.9612 3.9162 1.0769
H 1.0583 3.0105 -2.8197
H 0.3556 0.7244 -2.2289

Rotational constants (GHz): 1.905, 0.488, 0.459

### COCCSCC(F)(F)F, C5H9F3OS

19
C5H9F3OS
C 0.3633 2.4869 -1.2667
O 0.0186 1.3016 -0.5845
C -0.0105 1.4995 0.8116
C -0.3830 0.2031 1.4919
S 0.8722 -1.0943 1.3733
C 0.5776 -1.7368 -0.2825
C -0.4889 -2.7998 -0.3478
F -0.1782 -3.8785 0.3735
F -0.6568 -3.2059 -1.6156
F -1.6783 -2.3608 0.0835
H 0.3555 2.2646 -2.3295
H 1.3597 2.8310 -0.9761
H -0.3586 3.2822 -1.0594
H -0.7544 2.2680 1.0612
H 0.9689 1.8438 1.1629
H -0.4936 0.3826 2.5614
H -1.3331 -0.1722 1.1178
H 0.3133 -0.9239 -0.9529
H 1.5060 -2.1911 -0.6221

Rotational constants (GHz): 1.805, 0.622, 0.540

### CN(/C=C/S)CCC(=O)O, C6H11NO2S

21
C6H11NO2S
C 1.4021 1.7045 -0.4417
N 0.2720 0.8579 -0.1107
C -0.9704 1.2315 -0.5475
C -2.1623 0.8309 -0.0584
S -3.6502 1.4888 -0.7305
C 0.3766 0.0653 1.0967
C 0.1661 -1.4120 0.8101
C 1.2965 -1.9752 -0.0064
O 2.3848 -1.4764 -0.1361
O 0.9645 -3.1491 -0.5760
H 2.3065 1.1015 -0.4650
H 1.5316 2.5183 0.2792
H 1.2463 2.1386 -1.4267
H -0.9593 1.9069 -1.3941
H -2.2499 0.1689 0.7905
H -4.0714 0.4061 -1.4000
H 1.3718 0.2092 1.5119
H -0.3518 0.4079 1.8382
H -0.7688 -1.5855 0.2800
H 0.1175 -1.9858 1.7386
H 1.7477 -3.4524 -1.0523

Rotational constants (GHz): 1.863, 0.531, 0.454

### COC[C@H](c1ccccc1)C(C)(C)C, C13H20O

34
C13H20O
C -2.8551 1.8222 -1.2733
O -1.9167 1.0471 -0.5650
C -0.6012 1.5089 -0.7962
C 0.4466 0.6609 -0.0802
C 0.6976 -0.6566 -0.7821
C -0.3439 -1.5021 -1.1766
C -0.0771 -2.7029 -1.8253
C 1.2332 -3.0857 -2.0910
C 2.2776 -2.2531 -1.7080
C 2.0070 -1.0504 -1.0635
C 0.2489 0.5277 1.4603
C 1.5738 0.0763 2.0775
C -0.8274 -0.4870 1.8480
C -0.1167 1.8910 2.0473
H -2.8144 2.8710 -0.9618
H -3.8411 1.4220 -1.0553
H -2.6742 1.7717 -2.3514
H -0.5233 2.5507 -0.4638
H -0.3904 1.4909 -1.8731
H 1.3673 1.2457 -0.1970
H -1.3650 -1.2110 -0.9779
H -0.8971 -3.3419 -2.1232
H 1.4372 -4.0201 -2.5945
H 3.3011 -2.5345 -1.9138
H 2.8264 -0.4039 -0.7749
H 2.3690 0.7970 1.8754
H 1.4689 -0.0153 3.1593
H 1.8833 -0.8929 1.6865
H -0.9231 -0.5054 2.9352
H -0.5585 -1.4909 1.5209
H -1.7925 -0.2283 1.4193
H 0.6104 2.6539 1.7598
H -0.1246 1.8325 3.1364
H -1.1059 2.2121 1.7221

Rotational constants (GHz): 0.930, 0.539, 0.410